Deprotonation enthalpies (calculated, gas phase, 298.15 K, from a machine-learned potential, ±0.5 kcal/mol):

C#CCNc1cccc(C#N)c1:

ion formed: atom | deprotonation enthalpy (kcal/mol)
C#CC[N-]c1cccc(C#N)c1: N | 348.4
[C-]#CCNc1cccc(C#N)c1: C | 365.4

C1NC2CCC2N1:

C1[N-]C2CCC2N1: N | 383.7

CC(=O)Nc1cccc(C=CCC2CC2)c1:

CC(=O)[N-]c1cccc(C=CCC2CC2)c1: N | 347.6
[CH2-]C(=O)Nc1cccc(C=CCC2CC2)c1: C | 366.8

Nc1[nH]ncc1O:

Nc1[n-]ncc1O: N | 351.1
Nc1[nH]ncc1[O-]: O | 353.6
[NH-]c1[nH]ncc1O: N | 358.8

O=C(O)c1nc(-c2ccccc2)co1:

O=C([O-])c1nc(-c2ccccc2)co1: O | 333.3